**Enthalpies of isomers, calculated (isolated molecules, 298.15 K)**

C11H14O2 (±0.2 kcal/mol):

isomer: ΔH relative to the lowest isomer listed (kcal/mol)
- C#CC[C@H]1C(=O)OC[C@H]1C1CCC1: 0.5
- C#CC[C@H]1C(=O)OC[C@@H]1C1CCC1: 0.0

C6H12O3S (±0.5 kcal/mol):

- COCC/C=C/S(C)(=O)=O: 21.1
- C[S@](=O)C/C(O)=C/CCO: 14.5
- CCC/C=C\OS(C)(=O)=O: 4.5
- CC/C=C(\O)CS(C)(=O)=O: 0.0

C16H16S (±0.3 kcal/mol):

- CSc1cccc(/C=C\c2ccc(C)cc2)c1: 1.7
- CSc1cccc(/C=C/c2ccc(C)cc2)c1: 0.0

C6H9F3OS (±0.2 kcal/mol):

- CS[C@H]1CO[C@@H](C(F)(F)F)C1: 0.0
- CS[C@H]1CO[C@H](C(F)(F)F)C1: 0.0

C9H7BrN2O4 (±0.3 kcal/mol):

- O=C(Cc1ccc([N+](=O)[O-])cc1)O/N=C/Br: 2.5
- O=C(Cc1ccc([N+](=O)[O-])cc1)O/N=C\Br: 0.0

C17H26N4O2 (±0.3 kcal/mol):

- c1cc(OCC[C@]2(O[C@H]3CCCC[C@@H]4CC[C@@H]43)CCN2)nnn1: 3.0
- c1cc(OCC[C@]2(O[C@H]3CCCC[C@H]4CC[C@H]43)CCN2)nnn1: 1.0
- c1cc(OCC[C@]2(O[C@@H]3CCCC[C@H]4CC[C@H]43)CCN2)nnn1: 0.9
- c1cc(OCC[C@]2(O[C@H]3CCCC[C@H]4CC[C@@H]43)CCN2)nnn1: 0.0

C7H7F3N2S (±0.6 kcal/mol):

- NNc1cc(S)cc(C(F)(F)F)c1: 23.6
- FC(F)(F)[C@H]1CCc2scnc2N1: 0.0

C7H15N (±0.18 kcal/mol):

- C[C@H]1CCCC[C@H]1N: 1.1
- C[C@H]1CCCC[C@@H]1N: 0.0